**Calculated isomers (gas phase, 298.15 K, from a machine-learned potential, ±0.4 kcal/mol)**

C12H16N4O2S

{"isomer": "O[C@@H](N1CSc2nncnc21)[C@@]12CCC[C@H]1OCC2", "delta_h_relative_to_the_lowest_isomer_listed_kcal_per_mol": 14.8}
{"isomer": "O[C@@H](N1CSc2nncnc21)[C@]12CCC[C@@H]1OCC2", "delta_h_relative_to_the_lowest_isomer_listed_kcal_per_mol": 13.9}
{"isomer": "O[C@@H](N1CSc2nncnc21)[C@@]12CCC[C@@H]1OCC2", "delta_h_relative_to_the_lowest_isomer_listed_kcal_per_mol": 0.1}
{"isomer": "O[C@@H](N1CSc2nncnc21)[C@]12CCC[C@H]1OCC2", "delta_h_relative_to_the_lowest_isomer_listed_kcal_per_mol": 0.0}

C5H4FN3O

{"isomer": "O/N=C/c1nnccc1F", "delta_h_relative_to_the_lowest_isomer_listed_kcal_per_mol": 84.9}
{"isomer": "O/N=C/c1ccnc(F)n1", "delta_h_relative_to_the_lowest_isomer_listed_kcal_per_mol": 52.3}
{"isomer": "NC(=O)c1ncc(F)cn1", "delta_h_relative_to_the_lowest_isomer_listed_kcal_per_mol": 14.3}
{"isomer": "NC(=O)c1cnc(F)cn1", "delta_h_relative_to_the_lowest_isomer_listed_kcal_per_mol": 7.7}
{"isomer": "NC(=O)c1ccnc(F)n1", "delta_h_relative_to_the_lowest_isomer_listed_kcal_per_mol": 0.0}